# Computed conformers (isolated molecules, atoms numbered as in the SMILES, hydrogens last, from a machine-learned potential, ±0.1 kcal/mol)

## C[Si](C)(C)[C@@H]1[C@@H](NO)C[C@@]2(S(N)(=O)=O)NCCC[C@H]12

| conformer | shape | ΔE (kcal/mol) |
| --- | --- | --- |
| 1 | C1-Si2-C5-C6 115°; C5-C6-N7-O8 69°; C6-N7-O8-H32 -127°; C9-C10-S11-N12 73°; C10-S11-N12-H35 -116°; C9 on C10 equatorial; S11 on C10 axial; C5 on C19 equatorial | 0.00 |
| 2 | C1-Si2-C5-C6 81°; C5-C6-N7-O8 49°; C6-N7-O8-H32 131°; C9-C10-S11-N12 77°; C10-S11-N12-H35 -80°; C9 on C10 equatorial; S11 on C10 axial; C5 on C19 equatorial | 1.23 |
| 3 | C1-Si2-C5-C6 67°; C5-C6-N7-O8 -171°; C6-N7-O8-H32 -126°; C9-C10-S11-N12 -29°; C10-S11-N12-H35 110°; C9 on C10 equatorial; S11 on C10 axial; C5 on C19 equatorial | 1.96 |
| 4 | C1-Si2-C5-C6 -155°; C5-C6-N7-O8 49°; C6-N7-O8-H32 130°; C9-C10-S11-N12 71°; C10-S11-N12-H35 -155°; C9 on C10 equatorial; S11 on C10 axial; C5 on C19 equatorial | 2.47 |
| 5 | C1-Si2-C5-C6 -166°; C5-C6-N7-O8 -79°; C6-N7-O8-H32 129°; C9-C10-S11-N12 -32°; C10-S11-N12-H35 117°; C9 on C10 equatorial; S11 on C10 axial; C5 on C19 equatorial | 3.26 |

## C[Si](C)(C)[C@@H]1[C@@H](NO)C[C@]2(S(N)(=O)=O)NCCC[C@H]12

| conformer | shape | ΔE (kcal/mol) |
| --- | --- | --- |
| 1 | C1-Si2-C5-C6 51°; C5-C6-N7-O8 175°; C6-N7-O8-H32 126°; C9-C10-S11-N12 169°; C10-S11-N12-H35 -152°; C9 on C10 axial; S11 on C10 equatorial; C5 on C19 equatorial; hydrogen bond N7-H···O14 2.28 Å | 0.00 |
| 2 | C1-Si2-C5-C6 170°; C5-C6-N7-O8 176°; C6-N7-O8-H32 126°; C9-C10-S11-N12 -83°; C10-S11-N12-H35 -102°; C9 on C10 axial; S11 on C10 equatorial; C5 on C19 equatorial; hydrogen bond N7-H···O13 2.22 Å | 0.68 |
| 3 | C1-Si2-C5-C6 171°; C5-C6-N7-O8 174°; C6-N7-O8-H32 126°; C9-C10-S11-N12 -72°; C10-S11-N12-H35 -49°; hydrogen bond N7-H···O13 2.22 Å | 1.43 |
| 4 | C1-Si2-C5-C6 -76°; C5-C6-N7-O8 -74°; C6-N7-O8-H32 -123°; C9-C10-S11-N12 -62°; C10-S11-N12-H35 -123° | 2.78 |
| 5 | C1-Si2-C5-C6 49°; C5-C6-N7-O8 176°; C6-N7-O8-H32 127°; C9-C10-S11-N12 168°; C10-S11-N12-H35 -117°; hydrogen bond N7-H···O13 2.26 Å | 3.29 |

## C[Si](C)(C)[C@@H]1[C@H](NO)C[C@@]2(S(N)(=O)=O)NCCC[C@@H]12

| conformer | shape | ΔE (kcal/mol) |
| --- | --- | --- |
| 1 | C1-Si2-C5-C6 -36°; C5-C6-N7-O8 -174°; C6-N7-O8-H32 -121°; C9-C10-S11-N12 -53°; C10-S11-N12-H35 -135°; C9 on C10 equatorial; S11 on C10 axial; C5 on C19 axial | 0.00 |
| 2 | C1-Si2-C5-C6 86°; C5-C6-N7-O8 -179°; C6-N7-O8-H32 -124°; C9-C10-S11-N12 63°; C10-S11-N12-H35 -108°; C9 on C10 equatorial; S11 on C10 axial; C5 on C19 axial | 0.04 |
| 3 | C1-Si2-C5-C6 -68°; C5-C6-N7-O8 84°; C6-N7-O8-H32 -119°; C9-C10-S11-N12 -54°; C10-S11-N12-H35 113°; C9 on C10 equatorial; S11 on C10 axial; C5 on C19 axial | 0.79 |
| 4 | C1-Si2-C5-C6 54°; C5-C6-N7-O8 -180°; C6-N7-O8-H32 -124°; C9-C10-S11-N12 66°; C10-S11-N12-H35 126°; C9 on C10 equatorial; S11 on C10 axial; C5 on C19 axial | 1.88 |
| 5 | C1-Si2-C5-C6 -35°; C5-C6-N7-O8 -167°; C6-N7-O8-H32 107°; C9-C10-S11-N12 -165°; C10-S11-N12-H35 -117°; C9 on C10 equatorial; S11 on C10 axial; C5 on C19 axial; hydrogen bond O8-H···O13 2.20 Å | 2.42 |

## C[Si](C)(C)[C@@H]1[C@@H]2C[C@H]2CC[C@@H]1C(F)(F)F

| conformer | shape | ΔE (kcal/mol) |
| --- | --- | --- |
| 1 | C1-Si2-C5-C6 -162°; C10-C11-C12-F13 -61°; Si2 on C5 axial; C7 on C6 equatorial; C7 on C8 equatorial; C12 on C11 equatorial | 0.00 |
| 2 | C1-Si2-C5-C6 -164°; C10-C11-C12-F13 59° | 4.21 |

## C[Si](C)(C)[C@@H]1[C@H]2CC[C@@H](C#Cc3cc[nH]n3)C[C@@H]21

| conformer | shape | ΔE (kcal/mol) |
| --- | --- | --- |
| 1 | C1-Si2-C5-C6 39° | 0.00 |
| 2 | C1-Si2-C5-C6 26° | 0.09 |

## C[Si](C)(C)[C@@H]1[C@@H]2CCCC[C@@]2(CCC2CCCC2)N[C@@H]1S(N)(=O)=O

| conformer | shape | ΔE (kcal/mol) |
| --- | --- | --- |
| 1 | C1-Si2-C5-C6 55°; C10-C11-C12-C13 58°; C11-C12-C13-C14 179°; C12-C13-C14-C15 -179°; N19-C20-S21-N22 48°; C5 on C6 equatorial; C12 on C11 axial; N19 on C11 equatorial | 0.00 |
| 2 | C1-Si2-C5-C6 -67°; C10-C11-C12-C13 62°; C11-C12-C13-C14 169°; C12-C13-C14-C15 179°; N19-C20-S21-N22 148°; C5 on C6 equatorial; C12 on C11 axial; N19 on C11 equatorial; hydrogen bond N19-H···O23 2.28 Å | 0.19 |
| 3 | C1-Si2-C5-C6 53°; C10-C11-C12-C13 64°; C11-C12-C13-C14 170°; C12-C13-C14-C15 69°; N19-C20-S21-N22 38°; C5 on C6 equatorial; C12 on C11 axial; N19 on C11 equatorial | 1.58 |
| 4 | C1-Si2-C5-C6 -179°; C10-C11-C12-C13 69°; C11-C12-C13-C14 -171°; C12-C13-C14-C15 -179°; N19-C20-S21-N22 47° | 5.32 |
| 5 | C1-Si2-C5-C6 -180°; C10-C11-C12-C13 69°; C11-C12-C13-C14 -169°; C12-C13-C14-C15 -54°; N19-C20-S21-N22 41° | 5.81 |